Heats of reaction (computed, gas phase, 298.15 K, from a machine-learned potential, ±0.6 kcal/mol)

{"reaction": "CCNS(=O)(=O)CC=O + water, O -> CCNS(=O)(=O)CC(O)O", "heat_of_reaction_kcal_per_mol": -12.4}
{"reaction": "CCNS(=O)(=O)CCl + chlorine, ClCl -> O=S(=O)(CCl)NCCCl + hydrogen chloride, Cl", "heat_of_reaction_kcal_per_mol": -28.0}
{"reaction": "CCNS(=O)(=O)CSC + hydrogen peroxide, OO -> CCNS(=O)(=O)CS(C)=O + water, O", "heat_of_reaction_kcal_per_mol": -50.8}
{"reaction": "CCNS(C)(=O)=O + methane, C -> ethane, CC + CNS(C)(=O)=O", "heat_of_reaction_kcal_per_mol": 4.8}
{"reaction": "CCS(=O)(=O)NCC=O + hydrogen peroxide, OO -> CCS(=O)(=O)NCC(=O)O + water, O", "heat_of_reaction_kcal_per_mol": -88.2}
{"reaction": "CCS(=O)(=O)NCCN + chlorine, ClCl -> NCCNS(=O)(=O)CCCl + hydrogen chloride, Cl", "heat_of_reaction_kcal_per_mol": -27.1}
{"reaction": "CCS(=O)(=O)NCCl + chlorine, ClCl -> CC(Cl)S(=O)(=O)NCCl + hydrogen chloride, Cl", "heat_of_reaction_kcal_per_mol": -23.5}
{"reaction": "CCS(=O)(=O)NCF + methane, C -> ethane, CC + CS(=O)(=O)NCF", "heat_of_reaction_kcal_per_mol": 3.9}